**Computed bond strengths (isolated molecules, 298.15 K, from a machine-learned potential, ±1.9 kJ/mol)**

C=CCN=CCC#N

bond,radicals formed,bond dissociation enthalpy (kJ/mol)
C-H,[CH]=CCN=CCC#N + [H],465.7
C-H,C=[C]CN=CCC#N + [H],457.0
C-C,[CH2]C=NCC=C + [C]#N,452.2
C-H,C=CCN=[C]CC#N + [H],413.7
C-C,[CH]=C + [CH2]N=CCC#N,370.8
C-H,C=CCN=C[CH]C#N + [H],354.0
C-C,[CH]=NCC=C + [CH2]C#N,343.1
C-H,C=C[CH]N=CCC#N + [H],319.1
C-N,[CH2]C=C + [N]=CCC#N,260.9

OCc1ccnnc1

bond,radicals formed,bond dissociation enthalpy (kJ/mol)
C-H,OCc1[c]cnnc1 + [H],467.1
C-H,OCc1c[c]nnc1 + [H],454.6
C-H,OCc1[c]nncc1 + [H],450.4
O-H,[O]Cc1ccnnc1 + [H],440.9
C-C,[CH2]O + [c]1ccnnc1,410.3
C-H,O[CH]c1ccnnc1 + [H],342.3
C-O,[OH] + [CH2]c1ccnnc1,340.8